Computed isomers (gas phase, 298.15 K, machine-learned potential, ±0.017 eV)

C14H19ClN2O2:

isomer,relative enthalpy (eV)
O=C(N[C@@H]1CCCNC1)[C@H](CO)c1cccc(Cl)c1,0.000
O=C(N[C@@H]1CCCNC1)[C@@H](CO)c1cccc(Cl)c1,0.022

C10H16O:

isomer,relative enthalpy (eV)
C1C[C@@H]2CC[C@@]23CCO[C@H]3C1,0.000
C1C[C@@H]2CCO[C@H]3CC[C@@]23C1,0.080
C1CC[C@@]23C[C@@H]2OCC[C@@H]3C1,0.183